**Computed enthalpies of isomers (gas phase, 298.15 K)**

**C11H11N3 (±0.2 kcal/mol)**

| isomer | enthalpy above the lowest of these (kcal/mol) |
| --- | --- |
| C=C[C@H](C#N)N/C=C\c1ccncc1 | 1.0 |
| C=C[C@H](C#N)N/C=C/c1ccncc1 | 0.0 |

**C6H11N5O3S (±0.7 kcal/mol)**

| isomer | enthalpy above the lowest of these (kcal/mol) |
| --- | --- |
| O=S(=O)(Nc1nn[nH]n1)[C@H]1CCCOC1 | 1.0 |
| C[C@H](O)/C(=C(/N)c1nn[nH]n1)S(C)(=O)=O | 0.0 |

**C8H14OS (±0.2 kcal/mol)**

| isomer | enthalpy above the lowest of these (kcal/mol) |
| --- | --- |
| C1C[C@H]2CCSCC[C@H]2O1 | 1.4 |
| C1C[C@H]2CCSCC[C@@H]2O1 | 0.0 |

**C7H9NO4S (±0.2 kcal/mol)**

| isomer | enthalpy above the lowest of these (kcal/mol) |
| --- | --- |
| COC(=O)[C@H]1C(=O)NC(=O)[C@H]1SC | 2.0 |
| COC(=O)[C@H]1C(=O)NC(=O)[C@@H]1SC | 0.0 |

**C18H26O2 (±0.9 kcal/mol)**

| isomer | enthalpy above the lowest of these (kcal/mol) |
| --- | --- |
| c1cc2c(c(OC[C@H]3CCCOCC3)c1)CCCCC2 | 9.0 |
| OC[C@@]12CCCC[C@]1(COc1ccccc1)CCCC2 | 0.0 |

**C7H15ClNP (±0.5 kcal/mol)**

| isomer | enthalpy above the lowest of these (kcal/mol) |
| --- | --- |
| CN(/C=C/CCl)CP(C)C | 22.7 |
| CN(/C=C/P(C)C)CCCl | 19.6 |
| CP(C)[C@]1(Cl)CCCNC1 | 0.0 |